One bond to hydrogen stretched or pressed: computed positions (Å) and forces (meV/Å, ±9); atoms in the order of the SMILES, hydrogens last

| molecule | bond | relaxed length (Å) | length (Å) | force on H, away from its neighbour (meV/Å) | energy above the relaxed shape (meV) |
| --- | --- | --- | --- | --- | --- |
| C=C[C@H](C[C@H](C=C)C(=O)O)NC(C)=O | C13–H29 | 1.088 | 1.001 | 3746 | 150 |
| CC#C[C@@H](F)c1ccccc1 | C10–H19 | 1.081 | 0.995 | 3893 | 154 |

## C=C[C@H](C[C@H](C=C)C(=O)O)NC(C)=O

atom x y z Fx Fy Fz
C1 2.051 -2.782 -0.211 1 9 -35
C2 1.292 -2.153 0.685 -9 4 10
C3 0.406 -0.965 0.423 38 6 -5
C4 0.359 -0.526 -1.036 10 -30 7
C5 -0.757 0.511 -1.279 -32 5 -20
C6 -2.098 -0.153 -1.386 36 -4 -8
C7 -2.999 -0.160 -0.406 -28 -2 4
C8 -0.420 1.245 -2.554 15 19 -1
O9 -0.773 0.939 -3.662 5 2 14
O10 0.400 2.294 -2.320 -18 -28 14
N11 0.849 0.133 1.272 -6 20 19
C12 0.040 0.784 2.149 -71 36 58
C13 0.701 1.874 2.956 -3365 -537 868
O14 -1.142 0.515 2.280 -30 -32 -23
H15 2.661 -3.624 0.079 7 -1 4
H16 2.081 -2.487 -1.251 -2 -9 19
H17 1.301 -2.486 1.717 -7 3 -3
H18 -0.606 -1.197 0.759 -15 1 3
H19 0.175 -1.389 -1.677 7 12 -1
H20 1.332 -0.109 -1.312 -15 -1 2
H21 -0.750 1.231 -0.462 1 5 5
H22 -2.292 -0.663 -2.322 -5 -4 1
H23 -3.941 -0.678 -0.530 15 12 6
H24 -2.812 0.333 0.539 1 -5 -4
H25 0.601 2.674 -3.184 0 8 -18
H26 1.817 0.399 1.227 23 -8 -9
H27 0.141 2.795 2.812 -65 -25 27
H28 0.642 1.608 4.008 -75 -4 10
H29 1.658 2.025 2.706 3583 547 -947

## CC#C[C@@H](F)c1ccccc1

atom x y z Fx Fy Fz
C1 0.167 1.667 3.657 -25 0 -12
C2 0.397 0.672 2.617 16 -62 -65
C3 0.579 -0.162 1.765 -20 72 85
C4 0.818 -1.153 0.718 21 -20 -22
F5 0.296 -2.378 1.116 -2 0 6
C6 0.218 -0.746 -0.607 -30 -3 -26
C7 0.840 0.251 -1.355 -34 -47 12
C8 0.303 0.649 -2.572 33 38 -21
C9 -0.859 0.051 -3.049 53 5 76
C10 -1.479 -0.943 -2.302 3114 1621 1268
C11 -0.945 -1.343 -1.081 111 80 16
H12 -0.617 1.331 4.333 8 7 -2
H13 -0.142 2.615 3.221 2 -9 0
H14 1.072 1.834 4.238 9 7 13
H15 1.893 -1.302 0.597 3 1 7
H16 1.744 0.715 -0.983 17 12 1
H17 0.794 1.420 -3.149 -8 -9 10
H18 -1.277 0.356 -3.997 -7 5 -22
H19 -2.309 -1.375 -2.640 -3249 -1689 -1323
H20 -1.421 -2.119 -0.501 -11 -11 -2